# Conformers of C#Cc1nccnc1Oc1cc(C)c(C(C)(C)CF)c(C(F)F)c1 (computed, isolated molecules, atoms numbered as in the SMILES, hydrogens last, machine-learned potential, ±0.004 eV)

{"conformer": "1", "shape": "N7-C8-O9-C10 -11°; C8-O9-C10-C11 120°; C12-C14-C15-C16 -78°; C14-C15-C18-F19 -60°; C14-C20-C21-F22 -65°", "energy_above_the_lowest_ev": 0.000}
{"conformer": "2", "shape": "N7-C8-O9-C10 7°; C8-O9-C10-C11 -119°; C12-C14-C15-C16 -112°; C14-C15-C18-F19 174°; C14-C20-C21-F22 -125°", "energy_above_the_lowest_ev": 0.052}
{"conformer": "3", "shape": "N7-C8-O9-C10 123°; C8-O9-C10-C11 -30°; C12-C14-C15-C16 -80°; C14-C15-C18-F19 -58°; C14-C20-C21-F22 -60°", "energy_above_the_lowest_ev": 0.078}
{"conformer": "4", "shape": "N7-C8-O9-C10 -117°; C8-O9-C10-C11 26°; C12-C14-C15-C16 -78°; C14-C15-C18-F19 -60°; C14-C20-C21-F22 -65°", "energy_above_the_lowest_ev": 0.082}
{"conformer": "5", "shape": "N7-C8-O9-C10 116°; C8-O9-C10-C11 156°; C12-C14-C15-C16 -77°; C14-C15-C18-F19 -62°; C14-C20-C21-F22 -68°", "energy_above_the_lowest_ev": 0.085}